## Bond dissociation enthalpies, calculated (gas phase, 298.15 K, ±0.5 kcal/mol)

### OCC=CC1CC1C1CCC1

bond: radicals formed | bond dissociation enthalpy (kcal/mol)
- C-O: [OH] + [CH2]C=CC1CC1C1CCC1 | 78.5
- C-C: [CH2]O + [CH]=CC1CC1C1CCC1 | 98.1
- C-C: [CH]=CCO + [CH]1CC1C1CCC1 | 110.9
- C-C: OCC=CC1[CH]C1 + [CH]1CCC1 | 100.0
- O-H: [O]CC=CC1CC1C1CCC1 + [H] | 105.6
- C-H: O[CH]C=CC1CC1C1CCC1 + [H] | 80.1
- C-H: OC[C]=CC1CC1C1CCC1 + [H] | 110.2
- C-H: OCC=[C]C1CC1C1CCC1 + [H] | 106.8
- C-H: OCC=C[C]1CC1C1CCC1 + [H] | 94.9
- C-H: OCC=CC1[CH]C1C1CCC1 + [H] | 108.1
- C-H: OCC=CC1C[C]1C1CCC1 + [H] | 105.4
- C-H: OCC=CC1CC1[C]1CCC1 + [H] | 96.2
- C-H: OCC=CC1CC1C1[CH]CC1 + [H] | 100.5
- C-H: OCC=CC1CC1C1C[CH]C1 + [H] | 100.2

### OCC=CC1CC1c1cccs1

- C-O: [OH] + [CH2]C=CC1CC1c1cccs1 | 78.9
- C-C: [CH2]O + [CH]=CC1CC1c1cccs1 | 99.5
- C-C: [CH]=CCO + [CH]1CC1c1cccs1 | 111.7
- C-C: OCC=CC1[CH]C1 + [c]1cccs1 | 118.8
- O-H: [O]CC=CC1CC1c1cccs1 + [H] | 106.1
- C-H: O[CH]C=CC1CC1c1cccs1 + [H] | 80.4
- C-H: OC[C]=CC1CC1c1cccs1 + [H] | 109.1
- C-H: OCC=[C]C1CC1c1cccs1 + [H] | 107.2
- C-H: OCC=C[C]1CC1c1cccs1 + [H] | 96.1
- C-H: OCC=CC1[CH]C1c1cccs1 + [H] | 108.4
- C-H: OCC=CC1C[C]1c1cccs1 + [H] | 95.0
- C-H: OCC=CC1CC1c1[c]ccs1 + [H] | 115.4
- C-H: OCC=CC1CC1c1c[c]cs1 + [H] | 115.3
- C-H: OCC=CC1CC1c1cc[c]s1 + [H] | 117.5

### OCCC1CC1C=CC(F)(F)F

- C-O: [OH] + [CH2]CC1CC1C=CC(F)(F)F | 95.1
- C-C: [CH2]O + [CH2]C1CC1C=CC(F)(F)F | 84.8
- C-C: [CH2]CO + FC(F)(F)C=CC1[CH]C1 | 99.6
- C-C: OCCC1[CH]C1 + [CH]=CC(F)(F)F | 113.9
- C-C: [CH]=CC1CC1CCO + F[C](F)F | 111.8
- C-F: OCCC1CC1C=C[C](F)F + [F] | 116.7
- O-H: [O]CCC1CC1C=CC(F)(F)F + [H] | 105.2
- C-H: O[CH]CC1CC1C=CC(F)(F)F + [H] | 96.0
- C-H: OC[CH]C1CC1C=CC(F)(F)F + [H] | 99.7
- C-H: OCC[C]1CC1C=CC(F)(F)F + [H] | 106.8
- C-H: OCCC1[CH]C1C=CC(F)(F)F + [H] | 110.2
- C-H: OCCC1C[C]1C=CC(F)(F)F + [H] | 96.5
- C-H: OCCC1CC1[C]=CC(F)(F)F + [H] | 108.7
- C-H: OCCC1CC1C=[C]C(F)(F)F + [H] | 114.9